# Electron affinities of radicals (calculated, gas phase, 298.15 K, machine-learned potential, ±0.02 eV)

radical: anion; electron affinity (eV)
[CH2]C(=O)Oc1cnc(CC)nc1: [CH2-]C(=O)Oc1cnc(CC)nc1; 2.480
[O]C(=O)C1CSCS1: O=C([O-])C1CSCS1; 3.688
O=C(O)[C]1CSCS1: O=C(O)[C-]1CSCS1; 2.062
N#CC1OCCC([O])C1NOC(F)F: N#CC1OCCC([O-])C1NOC(F)F; 3.177
N#CC1OCCC(O)C1[N]OC(F)F: N#CC1OCCC(O)C1[N-]OC(F)F; 2.207
[CH2]S(=O)(=O)c1csc(C#N)n1: [CH2-]S(=O)(=O)c1csc(C#N)n1; 2.886
CCc1nccc(C([NH])=O)n1: CCc1nccc(C([NH-])=O)n1; 3.222
COC(=O)[C]1CCC(=O)C(N(C)C)C1: COC(=O)[C-]1CCC(=O)C(N(C)C)C1; 1.854
COC(=O)C1C[CH]C(=O)C(N(C)C)C1: COC(=O)C1C[CH-]C(=O)C(N(C)C)C1; 1.931
COC(=O)C1CCC(=O)[C](N(C)C)C1: COC(=O)C1CCC(=O)[C-](N(C)C)C1; 1.441
Cc1ccc(COC(=O)[CH]O)cc1: Cc1ccc(COC(=O)[CH-]O)cc1; 1.356
Cc1ccc(COC(=O)C[O])cc1: Cc1ccc(COC(=O)C[O-])cc1; 2.439